Isomers (calculated, isolated molecules, 298.15 K, machine-learned potential, ±0.02 eV)

C16H22N4O2:

| isomer | enthalpy above the lowest of these (eV) |
| --- | --- |
| NC(=O)[C@@H]1CC[C@@H](N(N)CCO)Cc2ccc3c[nH]cc3c21 | 0.000 |
| NC(=O)[C@@H]1CC[C@H](N(N)CCO)Cc2ccc3c[nH]cc3c21 | 0.160 |

C6H6ClF3O:

| isomer | enthalpy above the lowest of these (eV) |
| --- | --- |
| FC(F)(F)O[C@@H]1C=C(CCl)C1 | 0.000 |
| FC(F)(F)O/C(=C/Cl)C1CC1 | 0.116 |
| FC(F)(F)O[C@@]12C[C@H](Cl)[C@@H]1C2 | 0.221 |

C6H9NO3:

| isomer | enthalpy above the lowest of these (eV) |
| --- | --- |
| NCCC(=O)/C=C(\O)C=O | 0.000 |
| NC(=O)CC(=O)C[C@@H]1CO1 | 0.150 |
| C=C(C)CC(=O)C[N+](=O)[O-] | 2.750 |